# Conformers (calculated, isolated molecules, atoms numbered as in the SMILES, hydrogens last, ±0.1 kcal/mol)

## CC(C)(C)c1cscc1CN

| conformer | shape | ΔE (kcal/mol) |
| --- | --- | --- |
| 1 | C1-C2-C5-C6 129°; C8-C9-C10-N11 18°; C9-C10-N11-H25 67° | 0.00 |
| 2 | C1-C2-C5-C6 111°; C8-C9-C10-N11 85°; C9-C10-N11-H25 -59° | 0.24 |
| 3 | C1-C2-C5-C6 -7°; C8-C9-C10-N11 75°; C9-C10-N11-H25 56° | 1.12 |
| 4 | C1-C2-C5-C6 25°; C8-C9-C10-N11 109°; C9-C10-N11-H25 -170° | 3.21 |

## C=C(C)[C@@H](O)CC(=O)O

| conformer | shape | ΔE (kcal/mol) |
| --- | --- | --- |
| 1 | C1-C2-C4-O5 -11°; C2-C4-O5-H16 -176°; C2-C4-C6-C7 178°; C4-C6-C7-O8 10°; C6-C7-O9-H19 -178°; hydrogen bond O5-H···O8 2.07 Å | 0.00 |
| 2 | C1-C2-C4-O5 -3°; C2-C4-O5-H16 77°; C2-C4-C6-C7 -61°; C4-C6-C7-O8 -49°; C6-C7-O9-H19 -180°; hydrogen bond O5-H···O8 2.04 Å | 0.50 |
| 3 | C1-C2-C4-O5 -134°; C2-C4-O5-H16 74°; C2-C4-C6-C7 -65°; C4-C6-C7-O8 -32°; C6-C7-O9-H19 177°; hydrogen bond O5-H···O8 2.01 Å | 0.70 |
| 4 | C1-C2-C4-O5 -2°; C2-C4-O5-H16 73°; C2-C4-C6-C7 -52°; C4-C6-C7-O8 118°; C6-C7-O9-H19 177° | 1.46 |
| 5 | C1-C2-C4-O5 122°; C2-C4-O5-H16 86°; C2-C4-C6-C7 -73°; C4-C6-C7-O8 -38°; C6-C7-O9-H19 177°; hydrogen bond O5-H···O8 1.96 Å | 1.89 |

## C[Si](C)(C)c1cccc2nncnc12

| conformer | shape | ΔE (kcal/mol) |
| --- | --- | --- |
| 1 | C1-Si2-C5-C6 0° | 0.00 |
| 2 | C1-Si2-C5-C6 -180° | 2.91 |

## N#C[C@@](O)(F)CF

| conformer | shape | ΔE (kcal/mol) |
| --- | --- | --- |
| 1 | C2-C3-O4-H8 -165°; C2-C3-C6-F7 170° | 0.00 |
| 2 | C2-C3-O4-H8 50°; C2-C3-C6-F7 -57° | 0.43 |
| 3 | C2-C3-O4-H8 -86°; C2-C3-C6-F7 73° | 2.47 |

## COC[C@@H]1C[N@]1OC(F)(F)F

| conformer | shape | ΔE (kcal/mol) |
| --- | --- | --- |
| 1 | C1-O2-C3-C4 -71°; O2-C3-C4-C5 167°; C5-N6-O7-C8 141°; N6-O7-C8-F9 -61° | 0.00 |
| 2 | C1-O2-C3-C4 -179°; O2-C3-C4-C5 152°; C5-N6-O7-C8 164°; N6-O7-C8-F9 178° | 0.24 |
| 3 | C1-O2-C3-C4 169°; O2-C3-C4-C5 -5°; C5-N6-O7-C8 173°; N6-O7-C8-F9 60° | 0.56 |
| 4 | C1-O2-C3-C4 -178°; O2-C3-C4-C5 -98°; C5-N6-O7-C8 140°; N6-O7-C8-F9 -180° | 0.84 |
| 5 | C1-O2-C3-C4 71°; O2-C3-C4-C5 -103°; C5-N6-O7-C8 145°; N6-O7-C8-F9 -60° | 1.51 |

## CC(=O)COCC=O

| conformer | shape | ΔE (kcal/mol) |
| --- | --- | --- |
| 1 | C1-C2-C4-O5 24°; C2-C4-O5-C6 -167°; C4-O5-C6-C7 76°; O5-C6-C7-O8 -2° | 0.00 |
| 2 | C1-C2-C4-O5 -174°; C2-C4-O5-C6 -72°; C4-O5-C6-C7 -71°; O5-C6-C7-O8 5° | 0.12 |
| 3 | C1-C2-C4-O5 -174°; C2-C4-O5-C6 -66°; C4-O5-C6-C7 108°; O5-C6-C7-O8 -172° | 0.33 |
| 4 | C1-C2-C4-O5 -177°; C2-C4-O5-C6 -75°; C4-O5-C6-C7 175°; O5-C6-C7-O8 167° | 0.47 |